## Computed vibrations (isolated molecules, harmonic)

### C#Cc1ncc(C(C)C)cn1, C9H10N2

Vibrational wavenumbers, cm⁻¹: 37, 67, 127, 164, 210, 234, 267, 290, 294, 407, 436, 481, 511, 548, 581, 657, 662, 666, 684, 819, 836, 913, 934, 959, 976, 996, 1053, 1082, 1142, 1177, 1211, 1256, 1278, 1303, 1350, 1356, 1406, 1423, 1434, 1460, 1493, 1499, 1511, 1517, 1586, 1631, 2181, 3034, 3035, 3038, 3109, 3114, 3121, 3123, 3159, 3164, 3466
Zero-point energy: 106.5 kcal/mol
Entropy at 298.15 K (vibrations below 60 cm^-1 counted as 60): 420.9 J/(mol K)
Rotational constants (GHz): 3.446, 0.572, 0.548

### C#Cc1ncc(C(F)(F)F)cn1, C7H3F3N2

Vibrational wavenumbers, cm⁻¹: 8, 62, 121, 169, 202, 285, 304, 394, 402, 450, 530, 536, 582, 590, 627, 660, 666, 678, 752, 821, 838, 976, 1001, 1039, 1118, 1185, 1191, 1223, 1283, 1301, 1361, 1419, 1473, 1592, 1644, 2184, 3194, 3196, 3464
Zero-point energy: 56.5 kcal/mol
Entropy at 298.15 K (vibrations below 60 cm^-1 counted as 60): 413.5 J/(mol K)
Rotational constants (GHz): 2.953, 0.488, 0.451

### C#Cc1ncc(C(N)=O)cn1, C7H5N3O

Vibrational wavenumbers, cm⁻¹: 52, 67, 125, 198, 217, 328, 335, 346, 402, 469, 526, 542, 562, 581, 659, 665, 674, 693, 759, 822, 841, 974, 1010, 1051, 1096, 1165, 1212, 1270, 1302, 1384, 1408, 1468, 1581, 1629, 1637, 1764, 2181, 3166, 3201, 3462, 3600, 3732
Zero-point energy: 70.3 kcal/mol
Entropy at 298.15 K (vibrations below 60 cm^-1 counted as 60): 404.6 J/(mol K)
Rotational constants (GHz): 3.998, 0.603, 0.527

### C#Cc1ncc(N)cn1, C6H5N3

Vibrational wavenumbers, cm⁻¹: 89, 147, 246, 269, 352, 420, 440, 461, 532, 534, 598, 650, 660, 667, 734, 804, 863, 928, 958, 1051, 1100, 1228, 1275, 1300, 1327, 1447, 1473, 1596, 1630, 1668, 2179, 3154, 3156, 3466, 3571, 3674
Zero-point energy: 63.8 kcal/mol
Entropy at 298.15 K (vibrations below 60 cm^-1 counted as 60): 359.7 J/(mol K)
Rotational constants (GHz): 6.018, 1.043, 0.890

### C#Cc1ncc(OC(C)=O)cn1, C8H6N2O2

Vibrational wavenumbers, cm⁻¹: 41, 54, 81, 95, 136, 166, 268, 311, 366, 417, 441, 494, 531, 547, 594, 636, 658, 663, 666, 761, 810, 852, 915, 961, 978, 1027, 1054, 1072, 1206, 1240, 1262, 1268, 1299, 1411, 1414, 1460, 1480, 1487, 1595, 1627, 1834, 2182, 3068, 3144, 3186, 3187, 3210, 3464
Zero-point energy: 79.5 kcal/mol
Entropy at 298.15 K (vibrations below 60 cm^-1 counted as 60): 436.5 J/(mol K)
Rotational constants (GHz): 3.681, 0.457, 0.422

### C#Cc1ncc(S(C)(=O)=O)cn1, C7H6N2O2S

Vibrational wavenumbers, cm⁻¹: 41, 58, 115, 145, 185, 221, 256, 279, 315, 383, 400, 411, 509, 521, 538, 565, 620, 658, 666, 682, 776, 818, 833, 969, 976, 985, 1006, 1047, 1146, 1196, 1200, 1264, 1299, 1355, 1389, 1398, 1447, 1460, 1461, 1578, 1613, 2183, 3059, 3166, 3176, 3192, 3192, 3461
Zero-point energy: 77.5 kcal/mol
Entropy at 298.15 K (vibrations below 60 cm^-1 counted as 60): 435.7 J/(mol K)
Rotational constants (GHz): 2.632, 0.440, 0.412